## Bond lengths and angles of NC(=O)c1cc(NCc2ccco2)ncn1 (computed, gas phase, atoms numbered as in the SMILES, hydrogens last)

bond: length (Å)
N1-C2: 1.346
C2=O3: 1.218
C2-C4: 1.507
C4:C5: 1.370
C5:C6: 1.408
C6-N7: 1.360
N7-C8: 1.456
C8-C9: 1.487
C9:C10: 1.355
C10:C11: 1.433
C11:C12: 1.354
C12:O13: 1.361
C6:N14: 1.337
N14:C15: 1.334
C15:N16: 1.324
N16:C4: 1.348
O13:C9: 1.366

angle: value (degrees)
N1-C2-O3: 124.9
N1-C2-C4: 113.6
O3-C2-C4: 121.5
C2-C4-C5: 119.1
C2-C4-N16: 117.7
C5-C4-N16: 123.2
C4-C5-C6: 116.6
C5-C6-N7: 120.7
C5-C6-N14: 121.2
N7-C6-N14: 118.1
C6-N7-C8: 121.3
N7-C8-C9: 113.2
C8-C9-C10: 133.7
C8-C9-O13: 116.0